Isomers of C6H7ClN2O (calculated, gas phase, 298.15 K, ±0.5 kcal/mol)

isomer: ΔH relative to the lowest isomer listed (kcal/mol)
COCc1nccc(Cl)n1: 15.6
CC(=O)c1cc(CCl)n[nH]1: 4.7
COc1nccc(CCl)n1: 2.2
OCc1nccc(CCl)n1: 0.9
OCCc1nccc(Cl)n1: 0.0